Reaction enthalpies from bond strengths (calculated, isolated molecules, 298.15 K, bond dissociation enthalpies in kJ/mol, ±2 kJ/mol)

CC(=O)CC(C)CF + chlorine, ClCl → chloromethane, CCl + CC(=O)CC(Cl)CF: ΔH -84 kJ/mol
  broken: C-C in CC(=O)CC(C)CF 377, Cl-Cl in chlorine, ClCl 242
  formed: C-Cl in chloromethane, CCl 350, C-Cl in CC(=O)CC(Cl)CF 353